## Enthalpies of isomers of C8H10O3 (computed, isolated molecules, 298.15 K, ±0.2 kcal/mol)

isomer	ΔH relative to the lowest isomer listed (kcal/mol)
CO[C@@H]1C=C[C@@H](C(=O)O)C=C1	0.1
CO[C@@H]1C=C[C@H](C(=O)O)C=C1	0.0